Geometry (calculated, gas phase, Å, at the energy minimum)

CNc1ccoc1C(=O)c1nnn[nH]1, C7H7N5O2:

21
C7H7N5O2
C -0.262 -0.482 0.918
C -1.154 -0.389 -0.163
N 0.036 1.363 -3.236
H 1.876 -1.305 2.471
N 1.213 1.932 -3.507
H -0.731 1.338 -3.888
H 2.746 0.187 2.107
N 1.254 1.102 -1.495
O -2.102 0.112 -2.250
H 1.290 0.243 3.105
C 0.063 0.854 -2.000
H 1.411 0.444 0.250
N 1.944 1.772 -2.455
O -2.345 -1.002 0.185
C 1.759 -0.243 2.248
N 0.997 -0.038 1.039
H -3.054 -1.963 1.848
C -0.977 -1.184 1.944
C -2.202 -1.456 1.431
C -1.147 0.161 -1.475
H -0.618 -1.444 2.923

Rotational constants (GHz): 1.191, 0.543, 0.374

CNc1ccsc1, C5H7NS:

14
C5H7NS
H 1.056 1.031 -1.281
H -1.045 2.180 -0.295
H 0.148 -3.591 -0.332
C -0.011 2.173 0.068
C 0.151 -0.241 -0.024
H 1.466 -1.524 -1.266
C 0.646 -1.469 -0.566
N 0.721 0.991 -0.333
C -0.022 -2.556 -0.090
S -1.245 -2.119 1.021
C -0.886 -0.448 0.849
H 0.503 3.054 -0.307
H -0.032 2.235 1.155
H -1.450 0.285 1.399

Rotational constants (GHz): 5.574, 1.543, 1.221

CNc1cn(C(F)(F)F)cn1, C5H6F3N3:

17
C5H6F3N3
F 2.739 -0.275 1.865
C 2.569 0.428 0.745
H -3.179 -1.750 -1.284
H -1.714 -2.284 -0.472
C -2.151 -1.478 -1.063
C 0.323 -0.348 0.002
H -2.773 0.459 -0.605
N 1.210 0.635 0.446
N -0.793 1.569 0.459
C -0.901 0.265 0.023
N -2.137 -0.255 -0.291
H -1.591 -1.399 -2.001
H 0.655 -1.327 -0.283
F 3.166 -0.248 -0.232
C 0.472 1.753 0.714
F 3.182 1.594 0.900
H 0.922 2.659 1.077

Rotational constants (GHz): 2.497, 0.653, 0.571

CNc1cn(/C=N/c2cccs2)cn1, C9H10N4S:

24
C9H10N4S
H -5.182 0.726 -1.635
N -1.331 2.884 -1.127
H 3.762 -4.049 1.879
H 1.897 1.245 0.276
C 3.494 -3.029 1.654
C 2.142 -1.285 0.918
N 1.017 -0.661 0.402
C -2.065 1.711 -1.115
H -3.795 2.612 -1.491
C 4.333 -1.973 1.854
C -1.321 0.666 -0.637
H -1.516 -0.375 -0.473
C 2.237 -2.635 1.121
N -3.356 1.711 -1.590
S 3.613 -0.482 1.398
H -4.233 0.394 -0.169
H 1.424 -3.302 0.885
C 1.040 0.584 0.141
H 5.335 -1.982 2.248
H -3.771 -0.322 -1.719
C -4.179 0.572 -1.248
C -0.155 2.551 -0.673
H 0.682 3.216 -0.539
N -0.074 1.222 -0.362

Rotational constants (GHz): 1.944, 0.241, 0.215

CNc1cn(/C=N\c2cccs2)cn1, C9H10N4S:

24
C9H10N4S
H 0.051 1.456 -3.910
S -2.366 -1.227 1.310
C 2.621 -1.292 0.007
N 1.412 -0.987 0.585
C -1.210 0.876 2.218
H 1.885 -2.026 2.288
C 0.044 0.959 -2.945
C 0.709 -0.232 -0.363
C -2.440 1.307 1.645
C -3.165 0.282 1.112
H -4.129 0.322 0.636
C -1.024 -0.472 2.089
N 1.393 0.562 -2.605
H -0.276 0.151 -0.187
C 1.087 -1.430 1.860
H 3.357 -1.883 0.527
N 2.748 -0.799 -1.188
H -0.487 1.523 2.690
H -0.654 0.115 -2.979
H -0.321 1.670 -2.204
N 0.042 -1.248 2.560
H -2.772 2.334 1.636
H 1.934 0.167 -3.356
C 1.561 -0.128 -1.427

Rotational constants (GHz): 0.970, 0.453, 0.349

CNc1cn[nH]c1C[C@H]1CCC[C@@H]2CCC[C@H]21, C14H23N3:

40
C14H23N3
H -0.905 1.652 -0.407
H 3.465 1.749 -2.049
H -2.688 0.697 0.346
N -2.476 -3.231 1.831
C -3.253 -2.154 1.735
H -1.549 -0.624 -1.228
H -4.603 1.579 1.343
C 1.816 1.328 -0.737
C 3.056 -0.557 0.028
H 1.086 1.674 -2.717
C 0.062 -0.719 0.970
H 0.757 3.003 -1.611
C -0.560 -0.216 -1.450
C -2.508 -1.004 1.395
H 3.419 -1.569 -0.152
H 3.547 2.658 -0.549
H -0.075 0.327 1.251
H 4.662 0.847 0.517
H 2.816 -0.478 1.089
H 0.542 -1.907 -0.734
C -0.584 1.314 -1.397
H 0.859 -1.110 1.604
H 2.069 -0.450 -1.857
H -0.477 -3.415 1.561
H 1.546 1.613 0.288
C 0.791 1.914 -1.690
C 0.480 -0.837 -0.506
N -1.249 -2.776 1.543
H 4.810 0.133 -1.073
C -4.364 0.530 1.502
C 4.093 0.524 -0.353
H -4.309 -2.243 1.926
C -1.200 -1.442 1.289
H -0.321 -0.523 -2.473
H -1.322 1.689 -2.109
N -2.949 0.325 1.247
H -5.019 -0.079 0.868
C 1.835 -0.199 -0.813
C 3.281 1.691 -0.974
H -4.579 0.289 2.542

Rotational constants (GHz): 0.897, 0.273, 0.229